Computed positions (Å), molecules relaxed and distorted. Atoms in the order of the SMILES, hydrogens last

**NC[C@H](Br)CCO**

0.863 eV higher:
atom x y z
N1 -0.503 1.210 -1.298
C2 0.492 1.417 -0.120
C3 0.074 0.413 0.976
Br4 0.961 1.176 2.618
C5 0.434 -1.025 0.868
C6 -0.369 -1.742 -0.257
O7 -0.069 -1.554 -1.649
H8 -0.162 1.761 -2.091
H9 -1.392 1.655 -1.072
H10 0.438 2.390 0.292
H11 1.495 1.150 -0.434
H12 -1.087 0.598 1.258
H13 1.491 -1.162 0.520
H14 0.245 -1.483 1.824
H15 -1.499 -1.544 -0.001
H16 -0.273 -2.809 0.032
H17 -0.273 -0.536 -1.687

Relaxed:
atom x y z
N1 -0.460 1.234 -1.267
C2 0.457 1.406 -0.134
C3 0.070 0.474 1.007
Br4 1.007 1.133 2.603
C5 0.399 -1.004 0.846
C6 -0.443 -1.757 -0.180
O7 -0.078 -1.515 -1.517
H8 -0.135 1.776 -2.058
H9 -1.377 1.593 -1.030
H10 0.471 2.431 0.238
H11 1.464 1.157 -0.467
H12 -0.984 0.605 1.252
H13 1.455 -1.114 0.592
H14 0.246 -1.479 1.816
H15 -1.506 -1.539 -0.014
H16 -0.305 -2.824 -0.011
H17 -0.279 -0.578 -1.680

**C=C[C@H]1N[C@@H]1[C@@H]1CO1**

Relaxed:
atom x y z
C1 -1.048 0.357 -3.024
C2 -0.107 0.549 -2.102
C3 -0.068 -0.161 -0.813
N4 1.275 -0.404 -0.238
C5 0.368 0.526 0.427
C6 -0.246 0.136 1.728
C7 0.549 -0.493 2.780
O8 -0.341 -1.269 1.963
H9 -1.844 -0.361 -2.873
H10 -1.046 0.909 -3.951
H11 0.692 1.262 -2.269
H12 -0.797 -0.952 -0.677
H13 1.232 -1.289 0.260
H14 0.662 1.566 0.358
H15 -1.130 0.695 2.018
H16 0.247 -0.398 3.814
H17 1.601 -0.676 2.598

0.309 eV higher:
atom x y z
C1 -1.070 0.374 -3.001
C2 -0.082 0.540 -2.089
C3 -0.083 -0.126 -0.762
N4 1.271 -0.412 -0.202
C5 0.366 0.489 0.454
C6 -0.253 0.137 1.755
C7 0.530 -0.477 2.760
O8 -0.351 -1.304 1.984
H9 -1.860 -0.377 -2.891
H10 -1.058 0.919 -3.997
H11 0.717 1.258 -2.263
H12 -0.782 -0.955 -0.686
H13 1.253 -1.308 0.242
H14 0.628 1.573 0.340
H15 -1.129 0.647 2.012
H16 0.246 -0.403 3.820
H17 1.562 -0.721 2.617